Enthalpies of homolysis of CON1CC(N)CC1=O, computed (gas phase, 298.15 K, machine-learned potential, ±0.5 kcal/mol)

| bond | radicals formed | enthalpy of homolysis (kcal/mol) |
| --- | --- | --- |
| C-O | [CH3] + NC1CC(=O)N([O])C1 | 57.4 |
| N-O | C[O] + NC1C[N]C(=O)C1 | 59.5 |
| C-N | CON1C[CH]CC1=O + [NH2] | 85.3 |
| C-H | [CH2]ON1CC(N)CC1=O + [H] | 98.8 |
| C-H | CON1[CH]C(N)CC1=O + [H] | 94.0 |
| C-H | CON1C[C](N)CC1=O + [H] | 91.7 |
| N-H | CON1CC([NH])CC1=O + [H] | 100.7 |
| C-H | CON1CC(N)[CH]C1=O + [H] | 95.3 |